# Tautomeric equilibria, computed (gas phase, 298.15 K, from a machine-learned potential, ±0.7 kcal/mol)

tautomer A,tautomer B,ΔH (A to B) (kcal/mol),ΔG (A to B) (kcal/mol)
CSC=C(O)N(C)Cc1ccc(F)cc1,CSCC(=O)N(C)Cc1ccc(F)cc1,-17.6,-18.0